Computed positions (Å) and forces (eV/Å, ±0.009), distorted molecules. Atoms in the order of the SMILES, hydrogens last

**FC[C@@H](F)c1ccc(C(F)(F)F)cc1**

Energy above the relaxed shape: 6.424 eV

F1: at (-2.685, -3.608, 0.534); force (1.821, 2.556, 0.414)
C2: at (-1.920, -2.215, 0.683); force (9.576, -11.485, 2.570)
C3: at (-1.199, -2.049, -0.532); force (-1.987, 8.075, 1.047)
F4: at (-2.151, -1.831, -1.423); force (-1.871, -0.204, -2.973)
C5: at (-0.396, -0.646, -0.431); force (-1.245, -4.925, 0.988)
C6: at (0.746, -0.824, 0.239); force (4.534, -2.814, 0.962)
C7: at (1.521, 0.261, 0.478); force (3.972, 6.653, 0.481)
C8: at (1.175, 1.638, -0.040); force (-2.031, -5.364, 1.509)
C9: at (1.991, 2.942, 0.260); force (-0.399, -8.981, -2.924)
F10: at (2.677, 3.051, -0.907); force (0.812, 1.963, 0.858)
F11: at (1.080, 3.769, 0.409); force (-1.194, 5.195, 1.329)
F12: at (2.806, 2.668, 1.278); force (0.129, 1.869, -0.106)
C13: at (-0.186, 1.611, -0.648); force (9.596, 9.448, 2.842)
C14: at (-0.867, 0.602, -0.707); force (-8.350, -8.480, -3.766)
H15: at (-1.228, -2.320, 1.663); force (-1.617, 0.044, -2.372)
H16: at (-2.626, -1.720, 0.851); force (-10.266, 8.091, 2.126)
H17: at (-0.646, -2.802, -0.751); force (3.855, -4.732, -1.616)
H18: at (1.403, -1.846, 0.450); force (-2.650, 2.229, -0.448)
H19: at (2.570, 0.334, 1.043); force (-2.466, -1.042, -1.219)
H20: at (-0.476, 2.586, -0.844); force (-1.216, 1.474, -1.014)
H21: at (-1.824, 0.565, -1.333); force (1.001, 0.427, 1.312)

**C=C[C@@H](O/C=C\C(C)C)c1ccc(Cl)cc1**

Energy above the relaxed shape: 1.771 eV

C1: at (2.642, -1.155, 1.905); force (-3.982, 3.421, -4.566)
C2: at (2.226, 0.146, 1.942); force (0.547, -1.834, -0.125)
C3: at (1.393, 0.816, 0.908); force (-0.788, -0.636, -0.918)
O4: at (1.041, -0.123, -0.187); force (0.728, 1.343, 1.581)
C5: at (0.445, 0.508, -1.243); force (-0.044, -1.440, -1.375)
C6: at (-0.042, -0.244, -2.253); force (-0.943, -0.506, 0.632)
C7: at (-0.155, -1.822, -2.204); force (-0.151, 3.990, -3.571)
C8: at (-1.594, -2.234, -2.552); force (0.651, -0.505, 1.779)
C9: at (0.885, -2.307, -3.223); force (-2.157, -2.206, 0.054)
C10: at (0.138, 1.353, 1.547); force (-2.524, 1.628, 0.042)
C11: at (-0.036, 2.754, 1.747); force (-1.786, -1.532, 1.360)
C12: at (-1.206, 3.288, 2.376); force (-0.600, -4.520, -0.796)
C13: at (-2.304, 2.401, 2.684); force (2.207, 0.264, -0.569)
Cl14: at (-3.725, 3.009, 3.485); force (0.377, -0.150, -0.293)
C15: at (-2.185, 1.023, 2.388); force (4.626, 4.653, -1.171)
C16: at (-1.015, 0.553, 1.810); force (2.184, -2.138, -0.795)
H17: at (3.193, -1.515, 2.624); force (2.778, -2.079, 3.628)
H18: at (2.296, -1.760, 1.033); force (0.625, 0.432, 0.970)
H19: at (2.425, 0.812, 2.773); force (0.292, -0.182, 0.085)
H20: at (1.950, 1.678, 0.499); force (-0.115, -0.346, -0.102)
H21: at (0.519, 1.573, -1.327); force (-0.004, 0.482, 0.288)
H22: at (-0.537, 0.282, -3.093); force (0.523, -0.387, 0.500)
H23: at (0.174, -2.095, -1.280); force (0.380, -1.020, 2.682)
H24: at (-2.298, -1.830, -1.795); force (0.382, -0.280, -0.421)
H25: at (-1.931, -1.918, -3.520); force (0.116, 0.136, -0.556)
H26: at (-1.581, -3.325, -2.473); force (-0.538, 0.019, -0.258)
H27: at (1.862, -2.027, -2.981); force (1.380, 0.656, 0.328)
H28: at (0.613, -2.022, -4.232); force (0.100, 0.250, -0.172)
H29: at (0.837, -3.419, -3.189); force (0.250, 0.480, -0.244)
H30: at (0.759, 3.387, 1.520); force (1.146, 1.146, -0.375)
H31: at (-1.353, 4.265, 2.614); force (0.032, 2.769, 0.422)
H32: at (-2.937, 0.465, 2.582); force (-4.784, -3.939, 1.170)
H33: at (-0.830, -0.563, 1.513); force (-0.909, 2.035, 0.781)